**Bond dissociation enthalpies (calculated, gas phase, 298.15 K, machine-learned potential, ±0.4 kcal/mol)**

COCC=S:

{"bond": "C-O", "radicals_formed": "[CH3] + [O]CC=S", "bond_dissociation_enthalpy_kcal_per_mol": 83.5}
{"bond": "C-O", "radicals_formed": "C[O] + [CH2]C=S", "bond_dissociation_enthalpy_kcal_per_mol": 64.1}
{"bond": "C-C", "radicals_formed": "[CH2]OC + [CH]=S", "bond_dissociation_enthalpy_kcal_per_mol": 80.0}
{"bond": "C-H", "radicals_formed": "[CH2]OCC=S + [H]", "bond_dissociation_enthalpy_kcal_per_mol": 96.3}
{"bond": "C-H", "radicals_formed": "CO[CH]C=S + [H]", "bond_dissociation_enthalpy_kcal_per_mol": 69.6}
{"bond": "C-H", "radicals_formed": "COC[C]=S + [H]", "bond_dissociation_enthalpy_kcal_per_mol": 90.6}

CP(C)C=S:

{"bond": "C-P", "radicals_formed": "[CH3] + C[P]C=S", "bond_dissociation_enthalpy_kcal_per_mol": 70.0}
{"bond": "C-P", "radicals_formed": "C[P]C + [CH]=S", "bond_dissociation_enthalpy_kcal_per_mol": 69.5}
{"bond": "C-H", "radicals_formed": "[CH2]P(C)C=S + [H]", "bond_dissociation_enthalpy_kcal_per_mol": 97.9}
{"bond": "C-H", "radicals_formed": "CP(C)[C]=S + [H]", "bond_dissociation_enthalpy_kcal_per_mol": 85.9}

CS(=O)C=S:

{"bond": "C-S", "radicals_formed": "[CH3] + O=[S]C=S", "bond_dissociation_enthalpy_kcal_per_mol": 47.7}
{"bond": "C-S", "radicals_formed": "C[S]=O + [CH]=S", "bond_dissociation_enthalpy_kcal_per_mol": 45.2}
{"bond": "C-H", "radicals_formed": "[CH2]S(=O)C=S + [H]", "bond_dissociation_enthalpy_kcal_per_mol": 101.2}
{"bond": "C-H", "radicals_formed": "CS(=O)[C]=S + [H]", "bond_dissociation_enthalpy_kcal_per_mol": 90.9}

CSC=S:

{"bond": "C-S", "radicals_formed": "[CH3] + [S]C=S", "bond_dissociation_enthalpy_kcal_per_mol": 67.0}
{"bond": "C-S", "radicals_formed": "C[S] + [CH]=S", "bond_dissociation_enthalpy_kcal_per_mol": 73.9}
{"bond": "C-H", "radicals_formed": "[CH2]SC=S + [H]", "bond_dissociation_enthalpy_kcal_per_mol": 94.3}
{"bond": "C-H", "radicals_formed": "CS[C]=S + [H]", "bond_dissociation_enthalpy_kcal_per_mol": 85.2}

C[Si](C)(C)C=S:

{"bond": "C-Si", "radicals_formed": "[CH3] + C[Si](C)C=S", "bond_dissociation_enthalpy_kcal_per_mol": 84.4}
{"bond": "C-Si", "radicals_formed": "C[Si](C)C + [CH]=S", "bond_dissociation_enthalpy_kcal_per_mol": 83.1}
{"bond": "C-H", "radicals_formed": "[CH2][Si](C)(C)C=S + [H]", "bond_dissociation_enthalpy_kcal_per_mol": 100.8}
{"bond": "C-H", "radicals_formed": "C[Si](C)(C)[C]=S + [H]", "bond_dissociation_enthalpy_kcal_per_mol": 83.5}

Cc1ccc(C=S)cc1:

{"bond": "C-C", "radicals_formed": "[CH3] + S=Cc1cc[c]cc1", "bond_dissociation_enthalpy_kcal_per_mol": 103.9}
{"bond": "C-C", "radicals_formed": "Cc1cc[c]cc1 + [CH]=S", "bond_dissociation_enthalpy_kcal_per_mol": 103.0}
{"bond": "C-H", "radicals_formed": "[CH2]c1ccc(C=S)cc1 + [H]", "bond_dissociation_enthalpy_kcal_per_mol": 87.1}
{"bond": "C-H", "radicals_formed": "Cc1[c]cc(C=S)cc1 + [H]", "bond_dissociation_enthalpy_kcal_per_mol": 112.6}
{"bond": "C-H", "radicals_formed": "Cc1c[c]c(C=S)cc1 + [H]", "bond_dissociation_enthalpy_kcal_per_mol": 113.1}
{"bond": "C-H", "radicals_formed": "Cc1ccc([C]=S)cc1 + [H]", "bond_dissociation_enthalpy_kcal_per_mol": 92.1}